Reaction enthalpies from bond strengths (calculated, gas phase, 298.15 K, bond dissociation enthalpies in kJ/mol, ±2 kJ/mol)

NCN1CCOC(C(N)=O)C1 + hydrogen, [H][H] -> ammonia, N + NCN1CCOC(C=O)C1
Broken: N-C in NCN1CCOC(C(N)=O)C1 429.0, H-H in hydrogen, [H][H] 435.4
Formed: N-H in ammonia, N 448.6, C-H in NCN1CCOC(C=O)C1 377.2
ΔH = 864.4 - 825.8 = 38.6 kJ/mol

NCN1CCOC(N)C1 + water, O -> hydroxylamine, NO + CN1CCOC(N)C1
Broken: N-C in NCN1CCOC(N)C1 338.6, O-H in water, O 496.4
Formed: N-O in hydroxylamine, NO 265.9, C-H in CN1CCOC(N)C1 389.6
ΔH = 835.0 - 655.5 = 179.5 kJ/mol

NN1CCOC(Cl)C1 + methane, C -> CC1CN(N)CC(Cl)O1 + hydrogen, [H][H]
Broken: C-H in NN1CCOC(Cl)C1 413.5, C-H in methane, C 438.0
Formed: C-C in CC1CN(N)CC(Cl)O1 372.5, H-H in hydrogen, [H][H] 435.4
ΔH = 851.5 - 807.9 = 43.6 kJ/mol